Tautomers, computed (isolated molecules, 298.15 K, ±0.4 to 0.9 kcal/mol)

tautomer A: tautomer B | ΔH (A to B) (kcal/mol) | ΔG (A to B) (kcal/mol)
CC(C)(C)CCC=[N+]([O-])O: CC(C)(C)CCC[N+](=O)[O-] | -11.7 | -11.5
COC(=O)c1ccc2ccc(=O)[nH]c2c1: COC(=O)c1ccc2ccc(O)nc2c1 | 2.8 | 2.9
COC(=O)c1ccc2c(c1)=NC(=O)CC=2: COC(=O)c1ccc2ccc(O)nc2c1 | -36.4 | -35.3
CC(C)(C)N1CC(F)(OC=C(O)OCS(C)(=O)=O)CS1: CC(C)(C)N1CC(F)(OCC(=O)OCS(C)(=O)=O)CS1 | -24.0 | -23.8
N=C(O)C=C(O)C(=O)CCCO: NC(=O)CC(=O)C(=O)CCCO | -13.8 | -13.9
N=C(O)CC(=O)C(=O)CCCO: NC(=O)CC(=O)C(=O)CCCO | -16.6 | -15.9
N=C(O)CC(O)C(=O)C=CCO: NC(=O)CC(=O)C(=O)CCCO | -25.0 | -23.6
N=C(O)CC(=O)C(O)C=CCO: NC(=O)CC(=O)C(=O)CCCO | -28.4 | -26.8
COCN=C(O)c1cccc(C(=O)O)c1: COCNC(=O)c1cccc(C(=O)O)c1 | -10.8 | -11.2
C=C(O)c1cccs1: CC(=O)c1cccs1 | -13.2 | -13.6
N=C(O)c1coc(S)n1: NC(=O)c1coc(S)n1 | -12.3 | -12.8
N=C(O)c1coc(=S)[nH]1: NC(=O)c1coc(S)n1 | -13.4 | -14.1
CC(O)=Nc1cncc(C#N)c1: CC(=O)Nc1cncc(C#N)c1 | -9.5 | -10.1
C=C(O)Nc1cncc(C#N)c1: CC(=O)Nc1cncc(C#N)c1 | -24.0 | -24.6
C=C(O)Oc1c[nH]c2cc(F)ccc12: CC(=O)Oc1c[nH]c2cc(F)ccc12 | -27.7 | -28.0
CCC1C=C(O)N(Br)C1: CCC1CC(=O)N(Br)C1 | -21.9 | -21.9
C=COC(O)=CN(C)C: C=COC(=O)CN(C)C | -21.4 | -21.0
C=CCCC(=CO)c1ccc(N)cc1: C=CCCC(C=O)c1ccc(N)cc1 | -5.5 | -5.8